**Heats of reaction (computed, gas phase, 298.15 K, ±0.8 kcal/mol)**

| reaction | reaction enthalpy (kcal/mol) | ΔG (kcal/mol) |
| --- | --- | --- |
| Nc1nccc(C(=O)O)n1 + CN → CNC(=O)c1ccnc(N)n1 + O | -9.9 | -9.6 |
| Nc1nccc(C(=O)O)n1 + ClCl → Nc1ncc(Cl)c(C(=O)O)n1 + Cl | -22.3 | -21.8 |
| Nc1nccc(C(=O)O)n1 + CO → COC(=O)c1ccnc(N)n1 + O | -2.2 | -1.2 |
| CCCC(=O)c1cccc([N+](=O)[O-])c1 + ClCl → CC(Cl)CC(=O)c1cccc([N+](=O)[O-])c1 + Cl | -30.7 | -29.6 |
| CCCC(=O)c1cccc([N+](=O)[O-])c1 + O → CCCC(O)(O)c1cccc([N+](=O)[O-])c1 | -3.8 | 8.1 |
| CCCC(=O)c1cccc([N+](=O)[O-])c1 + C → CC(=O)c1cccc([N+](=O)[O-])c1 + CCC | 2.8 | 1.1 |
| CCCC(=O)c1cccc([N+](=O)[O-])c1 + CO → CCCC(O)(OC)c1cccc([N+](=O)[O-])c1 | -7.5 | 5.8 |